Conformers, computed (gas phase, atoms numbered as in the SMILES, hydrogens last, ±0.1 kcal/mol)

**CCSC(=O)C[SiH3]**

conformer: shape | ΔE (kcal/mol)
1: C1-C2-S3-C4 79°; C2-S3-C4-O5 4°; S3-C4-C6-Si7 103° | 0.00
2: C1-C2-S3-C4 81°; C2-S3-C4-O5 -1°; S3-C4-C6-Si7 -105° | 0.11
3: C1-C2-S3-C4 -176°; C2-S3-C4-O5 3°; S3-C4-C6-Si7 105° | 0.99
4: C1-C2-S3-C4 -80°; C2-S3-C4-O5 -2°; S3-C4-C6-Si7 -178° | 1.13

**COc1c(S(=O)(=O)[C@@H]2COCO2)cc(C(F)(F)F)c2nn[nH]c12**

1: C1-O2-C3-C4 101°; C3-C4-S5-O6 -49°; C4-S5-C8-C9 174°; C13-C14-C15-F16 -1° | 0.00
2: C1-O2-C3-C4 -95°; C3-C4-S5-O6 165°; C4-S5-C8-C9 64°; C13-C14-C15-F16 1° | 1.43
3: C1-O2-C3-C4 98°; C3-C4-S5-O6 -177°; C4-S5-C8-C9 40°; C13-C14-C15-F16 119° | 2.32

**C#C[C@@H]1C=CCC[C@@H]1Cc1ccccc1**

1: C7-C8-C9-C10 176°; C8-C9-C10-C11 104° | 0.00
2: C7-C8-C9-C10 67°; C8-C9-C10-C11 75° | 0.68
3: C7-C8-C9-C10 60°; C8-C9-C10-C11 -112° | 1.19
4: C7-C8-C9-C10 152°; C8-C9-C10-C11 124° | 3.91
5: C7-C8-C9-C10 -58°; C8-C9-C10-C11 75° | 4.58

**C#C[C@@H]1C=CCC[C@H]1Cc1ccccc1**

1: C7-C8-C9-C10 -66°; C8-C9-C10-C11 105° | 0.00
2: C7-C8-C9-C10 64°; C8-C9-C10-C11 91° | 0.04
3: C7-C8-C9-C10 -174°; C8-C9-C10-C11 72° | 0.95
4: C7-C8-C9-C10 -60°; C8-C9-C10-C11 -68° | 1.09